# Electron affinities of radicals (computed, gas phase, 298.15 K, ±0.5 kcal/mol)

| radical | anion | electron affinity (kcal/mol) |
| --- | --- | --- |
| C=CCNC(=O)[C](N)O | C=CCNC(=O)[C-](N)O | 21.7 |
| C=CCNC(=O)C([NH])O | C=CCNC(=O)C([NH-])O | 42.2 |
| C=CCNC(=O)C(N)[O] | C=CCNC(=O)C(N)[O-] | 62.8 |
| C=CC[N]C(=O)C(N)O | C=CC[N-]C(=O)C(N)O | 75.1 |